## Geometry (calculated, gas phase, Å, at the energy minimum)

37
C16H19NO
H -1.8454 -0.4446 -0.9230
H 2.8576 3.5696 -1.7132
O -0.5185 0.8304 0.0170
C -1.0057 -1.8273 2.7162
H -0.2406 -0.4861 4.2501
H -2.8425 -2.9099 3.0818
C 0.7017 -1.4905 0.8848
H 1.9189 2.3522 -5.7093
C -2.3762 -2.3532 2.2680
H 0.1236 0.9046 -4.8389
H -2.2697 -3.0213 1.4133
H -1.1537 -0.0006 -3.1193
C -1.0373 0.2582 -1.0932
C 2.5038 3.0524 -3.7648
C -0.6180 0.5227 -2.3392
H 1.0610 2.1293 -0.8434
C -0.3573 -1.0602 1.5729
H -3.0557 -1.5473 1.9915
H -2.0754 0.1903 1.2012
C 3.5486 3.8954 -4.2659
N 4.3938 4.5767 -4.6708
C 1.2453 2.1714 -1.9042
H -0.0453 -3.7443 2.3436
H -0.6396 -3.5226 3.9858
C -0.9855 0.2719 1.2383
H 0.8363 -2.7020 3.4679
C 0.7221 1.4878 -4.1520
C -1.1947 -0.9023 3.9250
H 1.1850 -2.4275 1.1130
C 1.7287 2.2976 -4.6474
H -0.7384 1.0086 2.0010
C -0.1565 -3.0185 3.1486
H 1.1096 -0.9076 0.0719
C 0.4575 1.4048 -2.7770
H -1.8725 -0.0770 3.7065
C 2.2563 2.9833 -2.3927
H -1.6215 -1.4645 4.7558

Structure: C=C(CO/C=C\c1ccc(C#N)cc1)C(C)(C)C